# Computed geometry (gas phase, Å, at the energy minimum)

23
C9H10O4
H -1.8184 -0.3080 0.3869
O -0.7996 2.2403 -1.4809
C -3.8845 1.1564 0.1310
H 4.5922 -2.1701 0.8649
H 4.5590 -0.7315 -0.1696
C 2.1334 -1.6568 0.1241
H -5.2886 -0.0728 1.4163
O 2.5766 -2.3582 -0.7462
H 0.0994 1.8231 -1.4774
O 2.8831 -1.0006 1.0185
C 0.6704 -1.3876 0.3465
C 0.2488 -0.0959 -0.3252
H 0.0905 -2.2063 -0.0770
H 4.7596 -0.5481 1.5963
H 0.4471 -1.3158 1.4107
C -2.9854 1.9545 -0.6929
C -1.5769 1.4407 -0.7656
O 1.0686 0.5691 -0.9650
C 4.2942 -1.1267 0.8073
C -4.6280 0.4998 0.8137
H -3.3662 2.0172 -1.7141
C -1.1329 0.2982 -0.1827
H -2.9424 2.9793 -0.3198

Structure: C#CC/C(O)=C/C(=O)CC(=O)OC

20
C8H7F3O2
F 1.4249 2.9565 0.1047
C -0.5674 -1.8699 -0.6152
F 2.8888 1.6384 0.9733
C 0.3198 0.3780 1.1537
F 2.2570 3.4010 2.0395
C -0.8663 -0.4067 -0.8588
H 1.1146 1.2993 2.8998
O -1.5786 -0.0944 -1.9479
H -1.9868 -3.9563 -3.3567
H -0.7195 1.6059 -0.3338
C -0.4604 0.5966 -0.0511
H -0.9719 -2.1576 0.3545
C 1.8315 2.4037 1.2551
H -1.7864 -0.9063 -2.4318
H 0.5099 -2.0022 -0.5222
C 0.7372 1.6207 1.9332
O 0.6461 -0.7202 1.5784
C -1.1053 -2.7229 -1.6707
H -0.1052 2.2968 2.0721
C -1.5821 -3.3604 -2.5761

Structure: C#CC/C(O)=C\C(=O)CC(F)(F)F